Geometry, calculated (isolated molecules, Å, at the energy minimum)

11
C4H5NS
H -0.838 2.236 -0.787
C 0.181 -0.794 -0.182
C -0.526 0.971 1.025
H 0.074 -0.962 1.988
N -0.126 0.243 -1.028
S 0.696 -2.347 -0.790
H -0.808 1.607 1.845
C -0.066 -0.368 1.103
H 2.012 -2.098 -0.842
H -0.048 0.191 -2.027
C -0.552 1.319 -0.305
SMILES: Sc1ccc[nH]1

26
C14H11N
H -1.757 -0.959 -1.280
C -1.991 3.218 1.034
H -0.704 0.014 -2.286
C 0.400 -1.244 0.673
C -1.298 0.951 -0.456
H 3.175 -2.491 -1.705
C 3.605 -3.120 0.848
H 0.510 2.015 -0.913
H -3.796 2.157 1.504
C -0.437 2.048 -0.388
H -3.183 0.161 0.187
C -2.506 1.005 0.233
C 2.483 -2.396 0.324
C 1.481 -1.942 1.185
C -2.854 2.131 0.975
H 1.236 -1.250 -2.605
C 2.394 -2.144 -1.044
C 0.292 -0.993 -0.696
N 4.509 -3.708 1.270
C -0.911 -0.268 -1.252
H -0.104 4.016 0.390
C -0.779 3.173 0.349
C 1.302 -1.446 -1.543
H -0.368 -0.881 1.343
H -2.258 4.093 1.608
H 1.560 -2.137 2.245
SMILES: N#Cc1ccc(Cc2ccccc2)cc1

23
C10H10FNO
C -0.523 -1.495 1.697
H 0.242 -1.935 -0.256
O -0.228 -1.119 -2.926
H 0.299 -0.927 -3.706
H 1.779 -0.458 -1.437
H -0.930 -2.482 1.858
C 1.343 0.433 -0.989
H 2.141 1.154 -0.819
C -1.356 -0.830 3.904
C -0.145 0.759 2.489
C -0.732 0.108 -2.439
C 0.370 1.040 -1.988
H -0.255 1.508 3.259
C -0.668 -0.519 2.685
H 0.929 2.043 1.157
H -1.330 0.620 -3.196
H -0.068 1.958 -1.591
H -1.377 -0.128 -1.595
C 0.665 0.090 0.307
C 0.138 -1.186 0.518
N -1.915 -1.079 4.887
C 0.516 1.054 1.305
F 1.105 1.393 -3.125
SMILES: N#Cc1ccc(C[C@@H](F)CO)cc1

19
C5H10BrNO2
C 2.406 -0.401 0.180
C -2.334 -0.181 1.080
H -1.591 0.635 -0.744
C 0.074 -0.030 0.481
H 3.089 -0.910 -0.496
Br 0.227 1.945 1.123
O -2.127 -0.612 2.182
H -1.423 -1.116 -0.568
H 1.264 1.343 -1.614
H 2.376 -0.941 1.124
H 0.095 0.135 -2.187
H 2.773 0.614 0.368
O -3.528 0.300 0.691
H 0.191 -0.544 1.428
H -4.116 0.218 1.453
C 1.059 0.271 -1.706
N 1.079 -0.385 -0.410
H 1.821 -0.183 -2.335
C -1.335 -0.158 -0.048
SMILES: CN(C)[C@@H](Br)CC(=O)O

23
C9H9NO4
C 0.576 2.776 -0.066
C -2.947 -1.439 0.121
C 0.646 0.383 0.008
C 1.623 -1.425 -1.303
H 0.087 1.495 -1.729
C 0.403 1.551 -0.697
O -1.652 -0.823 0.052
H 1.271 -0.507 1.850
H 1.572 1.681 2.984
C 1.241 1.645 1.956
C 0.992 2.824 1.260
H -3.352 -1.574 -0.878
H -3.554 -0.750 0.694
H 1.129 3.778 1.749
O -0.978 -2.605 -1.132
O 1.454 -2.594 -1.893
H 0.526 -2.890 -1.760
H -2.879 -2.402 0.618
O 2.653 -0.818 -1.294
C 1.070 0.418 1.328
N 0.473 -0.889 -0.644
C -0.746 -1.525 -0.613
H 0.392 3.691 -0.610
SMILES: COC(=O)N(C(=O)O)c1ccccc1